## Effects of one substituent, computed (gas phase, 298.15 K, from a machine-learned potential, ±2 kJ/mol)

### Bond dissociation enthalpy

{"substituent": "tert-butyl", "molecule": "CC(C)(C)c1ncccc1Br", "product": "CC(C)(C)c1n[c]ccc1Br + [H]", "bond_dissociation_enthalpy_kj_per_mol": 447.4}
{"substituent": "isopropyl", "molecule": "CC(C)c1ncccc1Br", "product": "CC(C)c1n[c]ccc1Br + [H]", "bond_dissociation_enthalpy_kj_per_mol": 449.2}
{"substituent": "cyclopropyl", "molecule": "Brc1cccnc1C1CC1", "product": "Brc1cc[c]nc1C1CC1 + [H]", "bond_dissociation_enthalpy_kj_per_mol": 449.6}
{"substituent": "phenyl", "molecule": "Brc1cccnc1-c1ccccc1", "product": "Brc1cc[c]nc1-c1ccccc1 + [H]", "bond_dissociation_enthalpy_kj_per_mol": 449.9}
{"substituent": "ethyl", "molecule": "CCc1ncccc1Br", "product": "CCc1n[c]ccc1Br + [H]", "bond_dissociation_enthalpy_kj_per_mol": 450.3}
{"substituent": "ethynyl", "molecule": "C#Cc1ncccc1Br", "product": "C#Cc1n[c]ccc1Br + [H]", "bond_dissociation_enthalpy_kj_per_mol": 451.6}
{"substituent": "amino", "molecule": "Nc1ncccc1Br", "product": "Nc1n[c]ccc1Br + [H]", "bond_dissociation_enthalpy_kj_per_mol": 451.9}
{"substituent": "acetyl", "molecule": "CC(=O)c1ncccc1Br", "product": "CC(=O)c1n[c]ccc1Br + [H]", "bond_dissociation_enthalpy_kj_per_mol": 452.2}
{"substituent": "H", "molecule": "3-bromopyridine (Brc1cccnc1)", "product": "Brc1cc[c]nc1 + [H]", "bond_dissociation_enthalpy_kj_per_mol": 452.5}
{"substituent": "methoxycarbonyl", "molecule": "COC(=O)c1ncccc1Br", "product": "COC(=O)c1n[c]ccc1Br + [H]", "bond_dissociation_enthalpy_kj_per_mol": 453.2}
{"substituent": "mercapto", "molecule": "Sc1ncccc1Br", "product": "Sc1n[c]ccc1Br + [H]", "bond_dissociation_enthalpy_kj_per_mol": 453.6}
{"substituent": "carbamoyl", "molecule": "NC(=O)c1ncccc1Br", "product": "NC(=O)c1n[c]ccc1Br + [H]", "bond_dissociation_enthalpy_kj_per_mol": 453.6}
{"substituent": "methoxy", "molecule": "COc1ncccc1Br", "product": "COc1n[c]ccc1Br + [H]", "bond_dissociation_enthalpy_kj_per_mol": 454.5}
{"substituent": "bromo", "molecule": "Brc1cccnc1Br", "product": "Brc1cc[c]nc1Br + [H]", "bond_dissociation_enthalpy_kj_per_mol": 455.4}
{"substituent": "chloro", "molecule": "Clc1ncccc1Br", "product": "Clc1n[c]ccc1Br + [H]", "bond_dissociation_enthalpy_kj_per_mol": 455.4}
{"substituent": "cyano", "molecule": "N#Cc1ncccc1Br", "product": "N#Cc1n[c]ccc1Br + [H]", "bond_dissociation_enthalpy_kj_per_mol": 455.6}
{"substituent": "acetoxy", "molecule": "CC(=O)Oc1ncccc1Br", "product": "CC(=O)Oc1n[c]ccc1Br + [H]", "bond_dissociation_enthalpy_kj_per_mol": 456.0}
{"substituent": "hydroxymethyl", "molecule": "OCc1ncccc1Br", "product": "OCc1n[c]ccc1Br + [H]", "bond_dissociation_enthalpy_kj_per_mol": 456.3}
{"substituent": "hydroxy", "molecule": "Oc1ncccc1Br", "product": "Oc1n[c]ccc1Br + [H]", "bond_dissociation_enthalpy_kj_per_mol": 457.0}
{"substituent": "methylsulfonyl", "molecule": "CS(=O)(=O)c1ncccc1Br", "product": "CS(=O)(=O)c1n[c]ccc1Br + [H]", "bond_dissociation_enthalpy_kj_per_mol": 457.2}

{"substituent": "trimethylsilyl", "molecule": "C[Si](C)(C)c1cccc(F)c1", "product": "C[Si](C)(C)c1[c]c(F)ccc1 + [H]", "bond_dissociation_enthalpy_kj_per_mol": 473.5}
{"substituent": "tert-butyl", "molecule": "CC(C)(C)c1cccc(F)c1", "product": "CC(C)(C)c1[c]c(F)ccc1 + [H]", "bond_dissociation_enthalpy_kj_per_mol": 476.5}
{"substituent": "acetyl", "molecule": "CC(=O)c1cccc(F)c1", "product": "CC(=O)c1[c]c(F)ccc1 + [H]", "bond_dissociation_enthalpy_kj_per_mol": 479.1}
{"substituent": "methylthio", "molecule": "CSc1cccc(F)c1", "product": "CSc1[c]c(F)ccc1 + [H]", "bond_dissociation_enthalpy_kj_per_mol": 480.2}
{"substituent": "ethyl", "molecule": "CCc1cccc(F)c1", "product": "CCc1[c]c(F)ccc1 + [H]", "bond_dissociation_enthalpy_kj_per_mol": 481.4}
{"substituent": "benzyl", "molecule": "Fc1cccc(Cc2ccccc2)c1", "product": "Fc1[c]c(Cc2ccccc2)ccc1 + [H]", "bond_dissociation_enthalpy_kj_per_mol": 481.7}
{"substituent": "phenyl", "molecule": "Fc1cccc(-c2ccccc2)c1", "product": "Fc1[c]c(-c2ccccc2)ccc1 + [H]", "bond_dissociation_enthalpy_kj_per_mol": 481.8}
{"substituent": "H", "molecule": "fluorobenzene (Fc1ccccc1)", "product": "Fc1[c]cccc1 + [H]", "bond_dissociation_enthalpy_kj_per_mol": 481.9}
{"substituent": "aminomethyl", "molecule": "NCc1cccc(F)c1", "product": "NCc1[c]c(F)ccc1 + [H]", "bond_dissociation_enthalpy_kj_per_mol": 482.3}
{"substituent": "mercapto", "molecule": "Fc1cccc(S)c1", "product": "Fc1[c]c(S)ccc1 + [H]", "bond_dissociation_enthalpy_kj_per_mol": 482.7}
{"substituent": "2-furyl", "molecule": "Fc1cccc(-c2ccco2)c1", "product": "Fc1[c]c(-c2ccco2)ccc1 + [H]", "bond_dissociation_enthalpy_kj_per_mol": 483.3}
{"substituent": "formyl", "molecule": "O=Cc1cccc(F)c1", "product": "O=Cc1[c]c(F)ccc1 + [H]", "bond_dissociation_enthalpy_kj_per_mol": 486.3}
{"substituent": "methoxycarbonyl", "molecule": "COC(=O)c1cccc(F)c1", "product": "COC(=O)c1[c]c(F)ccc1 + [H]", "bond_dissociation_enthalpy_kj_per_mol": 486.5}
{"substituent": "trifluoromethyl", "molecule": "Fc1cccc(C(F)(F)F)c1", "product": "Fc1[c]c(C(F)(F)F)ccc1 + [H]", "bond_dissociation_enthalpy_kj_per_mol": 489.2}

### Deprotonation enthalpy

{"substituent": "phenoxy", "molecule": "N#CC(COc1ccccc1)c1ccc(N)cc1", "product": "N#C[C-](COc1ccccc1)c1ccc(N)cc1", "deprotonation_enthalpy_kj_per_mol": 1455.6}
{"substituent": "mercapto", "molecule": "N#CC(CS)c1ccc(N)cc1", "product": "N#C[C-](CS)c1ccc(N)cc1", "deprotonation_enthalpy_kj_per_mol": 1464.8}
{"substituent": "hydroxy", "molecule": "N#CC(CO)c1ccc(N)cc1", "product": "N#C[C-](CO)c1ccc(N)cc1", "deprotonation_enthalpy_kj_per_mol": 1466.4}
{"substituent": "propargyl", "molecule": "C#CCCC(C#N)c1ccc(N)cc1", "product": "C#CCC[C-](C#N)c1ccc(N)cc1", "deprotonation_enthalpy_kj_per_mol": 1481.7}
{"substituent": "phenyl", "molecule": "N#CC(Cc1ccccc1)c1ccc(N)cc1", "product": "N#C[C-](Cc1ccccc1)c1ccc(N)cc1", "deprotonation_enthalpy_kj_per_mol": 1482.0}
{"substituent": "benzyl", "molecule": "N#CC(CCc1ccccc1)c1ccc(N)cc1", "product": "N#C[C-](CCc1ccccc1)c1ccc(N)cc1", "deprotonation_enthalpy_kj_per_mol": 1488.2}
{"substituent": "H", "molecule": "CC(C#N)c1ccc(N)cc1", "product": "C[C-](C#N)c1ccc(N)cc1", "deprotonation_enthalpy_kj_per_mol": 1496.6}